Isomers (computed, isolated molecules, 298.15 K, machine-learned potential, ±1 kJ/mol)

C9H13F3S

isomer: enthalpy above the lowest of these (kJ/mol)
C=C[C@@H](C[C@@H](C=C)C(F)(F)F)SC: 0
C=C[C@H](C[C@@H](C=C)C(F)(F)F)SC: 0

C10H17N3O2

O=C(NC1CC1)N[C@H]1CO[C@H]2CNC[C@@H]12: 0
O=C(NC1CC1)N[C@H]1CO[C@H]2CNC[C@H]12: 67
O=C(NC1CC1)N[C@H]1CO[C@@H]2CNC[C@@H]21: 4
O=C(NC1CC1)N[C@H]1CO[C@@H]2CNC[C@H]21: 66